Reaction enthalpies from bond strengths (calculated, isolated molecules, 298.15 K, bond dissociation enthalpies in kJ/mol, ±2 kJ/mol):

BrC12CCC1CCCN2 + Cl (hydrogen chloride) → ClC1CCNC2(Br)CCC12 + [H][H] (hydrogen)
Broken: C-H in BrC12CCC1CCCN2 406.8, Cl-H in Cl (hydrogen chloride) 431.1
Formed: C-Cl in ClC1CCNC2(Br)CCC12 348.5, H-H in [H][H] (hydrogen) 435.4
ΔH = 837.9 - 783.9 = 54.0 kJ/mol

C=COC(C=C)S(C)(=O)=O + [H][H] (hydrogen) → C=CCS(C)(=O)=O + C=CO (vinyl alcohol)
Broken: C-O in C=COC(C=C)S(C)(=O)=O 211.0, H-H in [H][H] (hydrogen) 435.4
Formed: C-H in C=CCS(C)(=O)=O 367.8, O-H in C=CO (vinyl alcohol) 357.9
ΔH = 646.4 - 725.7 = -79.3 kJ/mol

FCC1C=N1 + S (hydrogen sulfide) → SC1C=N1 + CF (fluoromethane)
Broken: C-C in FCC1C=N1 397.6, S-H in S (hydrogen sulfide) 380.5
Formed: C-S in SC1C=N1 329.2, C-H in CF (fluoromethane) 422.7
ΔH = 778.1 - 751.9 = 26.2 kJ/mol